Reaction enthalpies from bond strengths (computed, isolated molecules, 298.15 K, bond dissociation enthalpies in kcal/mol, ±0.5 kcal/mol):

CN(C)C(O)COP(=O)(O)O + hydrogen chloride (Cl) -> CN(C)C(O)C(Cl)OP(=O)(O)O + hydrogen ([H][H])
Broken: C-H in CN(C)C(O)COP(=O)(O)O 97.6, Cl-H in hydrogen chloride (Cl) 103.0
Formed: C-Cl in CN(C)C(O)C(Cl)OP(=O)(O)O 79.7, H-H in hydrogen ([H][H]) 104.1
ΔH = 200.6 - 183.8 = 16.8 kcal/mol